Calculated bond lengths and angles of Fc1ccc(C(=S)Cc2ccco2)cc1 (gas phase, atoms numbered as in the SMILES, hydrogens last)

| bond | length (Å) |
| --- | --- |
| F1-C2 | 1.339 |
| C2:C3 | 1.382 |
| C3:C4 | 1.388 |
| C4:C5 | 1.402 |
| C5-C6 | 1.476 |
| C6=S7 | 1.633 |
| C6-C8 | 1.514 |
| C8-C9 | 1.493 |
| C9:C10 | 1.356 |
| C10:C11 | 1.433 |
| C11:C12 | 1.353 |
| C12:O13 | 1.363 |
| C5:C14 | 1.402 |
| C14:C15 | 1.384 |
| C15:C2 | 1.386 |
| O13:C9 | 1.364 |
| C3-H16 | 1.079 |
| C4-H17 | 1.080 |
| C8-H18 | 1.088 |
| C8-H19 | 1.091 |
| C10-H20 | 1.076 |
| C11-H21 | 1.075 |
| C12-H22 | 1.074 |
| C14-H23 | 1.080 |
| C15-H24 | 1.080 |

| angle | value (degrees) |
| --- | --- |
| F1-C2-C3 | 118.9 |
| F1-C2-C15 | 118.8 |
| C3-C2-C15 | 122.3 |
| C2-C3-C4 | 118.5 |
| C3-C4-C5 | 121.1 |
| C4-C5-C6 | 121.1 |
| C4-C5-C14 | 118.4 |
| C6-C5-C14 | 120.5 |
| C5-C6-S7 | 123.4 |
| C5-C6-C8 | 117.5 |
| S7-C6-C8 | 119.1 |
| C6-C8-C9 | 111.0 |
| C8-C9-C10 | 133.3 |
| C8-C9-O13 | 116.5 |